Reaction energies (calculated, isolated molecules, 298.15 K, ±3 kJ/mol):

reaction	type	reaction enthalpy (kJ/mol)	ΔG (kJ/mol)
CN(C)N1CCC(F)C1 + chlorine, ClCl → CN(C)N1CC(F)CC1Cl + hydrogen chloride, Cl	chlorination of a saturated carbon	-142.7	-141.1
CN(C)N1CCC(F)C1 + chlorine, ClCl → CN(CCl)N1CCC(F)C1 + hydrogen chloride, Cl	chlorination of a saturated carbon	-143.7	-141.6
CC(Cl)[Si](C)(C)C + water, O → CC(O)[Si](C)(C)C + hydrogen chloride, Cl	exchange of chlorine for hydroxyl	38.5	39.6
CC(Cl)[Si](C)(C)C + methane, C → ethane, CC + C[Si](C)(C)CCl	exchange of groups with methane	17.5	12.5
CC(Cl)[Si](C)(C)C → C=C[Si](C)(C)C + hydrogen chloride, Cl	loss of hydrogen chloride	67.8	23.0
CC(Cl)[Si](C)(C)C + chlorine, ClCl → C[Si](C)(C)C(Cl)CCl + hydrogen chloride, Cl	chlorination of a saturated carbon	-114.6	-111.0
CC(Cl)[Si](C)(C)C + chlorine, ClCl → CC(Cl)[Si](C)(C)CCl + hydrogen chloride, Cl	chlorination of a saturated carbon	-106.8	-104.6
2-dihydroxyborylthiophene, OB(O)c1cccs1 + nitric acid, O[N+](=O)[O-] → O=[N+]([O-])c1csc(B(O)O)c1 + water, O	nitration of the aromatic ring with nitric acid	-121.3	-115.7
2-dihydroxyborylthiophene, OB(O)c1cccs1 + nitric acid, O[N+](=O)[O-] → O=[N+]([O-])c1ccc(B(O)O)s1 + water, O	nitration of the aromatic ring with nitric acid	-108.1	-102.5
2-dihydroxyborylthiophene, OB(O)c1cccs1 + chlorine, ClCl → OB(O)c1sccc1Cl + hydrogen chloride, Cl	chlorination of the aromatic ring	-126.8	-123.3
2-dihydroxyborylthiophene, OB(O)c1cccs1 + chlorine, ClCl → OB(O)c1ccc(Cl)s1 + hydrogen chloride, Cl	chlorination of the aromatic ring	-106.9	-105.2
CN=C(CC(N)=O)OC + chlorine, ClCl → COC(CC(N)=O)=NCCl + hydrogen chloride, Cl	chlorination of a saturated carbon	-123.7	-118.4
CN=C(CC(N)=O)OC + methane, C → CCC(=NC)OC + formamide, NC=O	exchange of groups with methane	38.3	27.8
CN=C(CC(N)=O)OC + chlorine, ClCl → CN=C(OC)C(Cl)C(N)=O + hydrogen chloride, Cl	chlorination of a saturated carbon	-101.3	-98.3
CN=C(CC(N)=O)OC + hydrogen, [H][H] → CNC(CC(N)=O)OC	hydrogenation of the C=N bond	-56.4	-17.8
CN=C(CC(N)=O)OC + methane, C → CCC(N)=O + CN=COC	exchange of groups with methane	26.4	16.1
CN=C(CC(N)=O)OC + water, O → CN=C(CC(=O)O)OC + ammonia, N	hydrolysis of the C(=O)-N bond	12.1	12.6
FC(F)C1CCCCS1 + chlorine, ClCl → FC(F)(Cl)C1CCCCS1 + hydrogen chloride, Cl	chlorination of a saturated carbon	-121.4	-117.7
FC(F)C1CCCCS1 + methane, C → CC1CCCCS1 + FCF	exchange of groups with methane	27.7	19.0
FC(F)C1CCCCS1 + chlorine, ClCl → FC(F)C1CCC(Cl)CS1 + hydrogen chloride, Cl	chlorination of a saturated carbon	-132.1	-129.9
FC(F)C1CCCCS1 + hydrogen peroxide, OO → O=S1CCCCC1C(F)F + water, O	oxidation of the sulfur atom with hydrogen peroxide	-218.7	-214.4
ClN1C=CCC1 + chlorine, ClCl → ClC1CC=CN1Cl + hydrogen chloride, Cl	chlorination of a saturated carbon	-125.9	-123.0
ClN1C=CCC1 + chlorine, ClCl → ClC1C=CN(Cl)C1 + hydrogen chloride, Cl	chlorination of a saturated carbon	-123.7	-121.8
ClN1C=CCC1 + water, O → OC1CCCN1Cl	addition of water to the C=C bond	-53.7	-6.3
ClN1C=CCC1 + hydrogen bromide, Br → ClN1CCCC1Br	addition of hydrogen bromide to the C=C bond	-74.3	-29.7
ClN1C=CCC1 + hydrogen chloride, Cl → ClC1CCCN1Cl	addition of hydrogen chloride to the C=C bond	-64.9	-20.3
ClN1C=CCC1 + bromine, BrBr → ClN1CCC(Br)C1Br	addition of bromine to the C=C bond	-98.0	-49.8
ClN1C=CCC1 + hydrogen bromide, Br → ClN1CCC(Br)C1	addition of hydrogen bromide to the C=C bond	-57.9	-12.8
ClN1C=CCC1 + hydrogen, [H][H] → ClN1CCCC1	hydrogenation of the C=C bond	-111.8	-76.0